Conformers, computed (gas phase, atoms numbered as in the SMILES, hydrogens last, ±0.004 eV)

C[Si](C)(C)BCc1cccs1

conformer	shape	energy above the lowest (eV)
1	C1-Si2-B5-C6 -133°; Si2-B5-C6-C7 -85°; B5-C6-C7-C8 -64°	0.000
2	C1-Si2-B5-C6 1°; Si2-B5-C6-C7 99°; B5-C6-C7-C8 -71°	0.049
3	C1-Si2-B5-C6 -168°; Si2-B5-C6-C7 14°; B5-C6-C7-C8 -86°	0.113

C[C@](Oc1ncnnc1Cl)(OC(F)(F)F)S(N)(=O)=O

conformer	shape	energy above the lowest (eV)
1	C1-C2-O3-C4 178°; C2-O3-C4-N5 -3°; C1-C2-O11-C12 43°; C2-O11-C12-F13 168°; C1-C2-S16-N17 148°; hydrogen bond N17-H···N5 2.11 Å	0.000
2	C1-C2-O3-C4 179°; C2-O3-C4-N5 -3°; C1-C2-O11-C12 -32°; C2-O11-C12-F13 -172°; C1-C2-S16-N17 143°; hydrogen bond N17-H···N5 2.17 Å	0.084
3	C1-C2-O3-C4 -64°; C2-O3-C4-N5 -1°; C1-C2-O11-C12 -180°; C2-O11-C12-F13 -159°; C1-C2-S16-N17 -59°	0.224
4	C1-C2-O3-C4 67°; C2-O3-C4-N5 -5°; C1-C2-O11-C12 162°; C2-O11-C12-F13 -85°; C1-C2-S16-N17 -19°	0.233

C#C[C@H]1C[C@@H](C2CC2)C(=O)O1

conformer	shape	energy above the lowest (eV)
1	C4-C5-C6-C7 -87°	0.000
2	C4-C5-C6-C7 -162°	0.007
3	C4-C5-C6-C7 85°	0.009
4	C4-C5-C6-C7 91°	0.017
5	C4-C5-C6-C7 39°	0.020

C#CC[C@H](C)OC(=O)Cc1cccs1

conformer	shape	energy above the lowest (eV)
1	C2-C3-C4-C5 63°; C3-C4-O6-C7 -72°; C4-O6-C7-O8 -7°; O6-C7-C9-C10 -71°; C7-C9-C10-C11 108°	0.000
2	C2-C3-C4-C5 -65°; C3-C4-O6-C7 -79°; C4-O6-C7-O8 -5°; O6-C7-C9-C10 -76°; C7-C9-C10-C11 107°	0.001
3	C2-C3-C4-C5 54°; C3-C4-O6-C7 -81°; C4-O6-C7-O8 -5°; O6-C7-C9-C10 -89°; C7-C9-C10-C11 65°	0.009
4	C2-C3-C4-C5 -65°; C3-C4-O6-C7 -83°; C4-O6-C7-O8 4°; O6-C7-C9-C10 67°; C7-C9-C10-C11 -111°	0.020
5	C2-C3-C4-C5 58°; C3-C4-O6-C7 -78°; C4-O6-C7-O8 1°; O6-C7-C9-C10 75°; C7-C9-C10-C11 -90°	0.024

Nc1ncnc2cc(CC(=O)O)cc(OC(F)(F)F)c12

conformer	shape	energy above the lowest (eV)
1	H21-N1-C2-N3 166°; C7-C8-C9-C10 -120°; C8-C9-C10-O11 -10°; C9-C10-O12-H27 179°; C13-C14-O15-C16 75°	0.000
2	H21-N1-C2-N3 -7°; C7-C8-C9-C10 -119°; C8-C9-C10-O11 -14°; C9-C10-O12-H27 179°; C13-C14-O15-C16 -74°	0.004
3	H21-N1-C2-N3 -8°; C7-C8-C9-C10 -119°; C8-C9-C10-O11 -86°; C9-C10-O12-H27 -177°; C13-C14-O15-C16 -75°	0.005
4	H21-N1-C2-N3 1°; C7-C8-C9-C10 -119°; C8-C9-C10-O11 -82°; C9-C10-O12-H27 -178°; C13-C14-O15-C16 13°	0.009